**Computed bond dissociation enthalpy by substituent (gas phase, 298.15 K, ±0.02 eV)**

{"substituent": "aminomethyl", "molecule": "CS(=O)(=O)c1ccccc1CN", "product": "CS(=O)(=O)c1[c]cccc1CN + [H]", "bond_dissociation_enthalpy_ev": 4.943}
{"substituent": "benzyl", "molecule": "CS(=O)(=O)c1ccccc1Cc1ccccc1", "product": "CS(=O)(=O)c1[c]cccc1Cc1ccccc1 + [H]", "bond_dissociation_enthalpy_ev": 4.950}
{"substituent": "carbamoyl", "molecule": "CS(=O)(=O)c1ccccc1C(N)=O", "product": "CS(=O)(=O)c1[c]cccc1C(N)=O + [H]", "bond_dissociation_enthalpy_ev": 4.990}
{"substituent": "hydroxy", "molecule": "CS(=O)(=O)c1ccccc1O", "product": "CS(=O)(=O)c1[c]cccc1O + [H]", "bond_dissociation_enthalpy_ev": 4.948}
{"substituent": "methylthio", "molecule": "CSc1ccccc1S(C)(=O)=O", "product": "CSc1ccc[c]c1S(C)(=O)=O + [H]", "bond_dissociation_enthalpy_ev": 4.974}
{"substituent": "methyl", "molecule": "Cc1ccccc1S(C)(=O)=O", "product": "Cc1ccc[c]c1S(C)(=O)=O + [H]", "bond_dissociation_enthalpy_ev": 4.926}
{"substituent": "ethynyl", "molecule": "C#Cc1ccccc1S(C)(=O)=O", "product": "C#Cc1ccc[c]c1S(C)(=O)=O + [H]", "bond_dissociation_enthalpy_ev": 4.997}
{"substituent": "hydroxymethyl", "molecule": "CS(=O)(=O)c1ccccc1CO", "product": "CS(=O)(=O)c1[c]cccc1CO + [H]", "bond_dissociation_enthalpy_ev": 4.950}
{"substituent": "tert-butyl", "molecule": "CC(C)(C)c1ccccc1S(C)(=O)=O", "product": "CC(C)(C)c1ccc[c]c1S(C)(=O)=O + [H]", "bond_dissociation_enthalpy_ev": 4.838}
{"substituent": "acetyl", "molecule": "CC(=O)c1ccccc1S(C)(=O)=O", "product": "CC(=O)c1ccc[c]c1S(C)(=O)=O + [H]", "bond_dissociation_enthalpy_ev": 4.985}
{"substituent": "vinyl", "molecule": "C=Cc1ccccc1S(C)(=O)=O", "product": "C=Cc1ccc[c]c1S(C)(=O)=O + [H]", "bond_dissociation_enthalpy_ev": 4.981}
{"substituent": "nitro", "molecule": "CS(=O)(=O)c1ccccc1[N+](=O)[O-]", "product": "CS(=O)(=O)c1[c]cccc1[N+](=O)[O-] + [H]", "bond_dissociation_enthalpy_ev": 4.995}

{"substituent": "propargyl", "molecule": "C#CCCOC(=O)OC[Si](C)(C)C", "product": "C#CCCOC(=O)O[CH][Si](C)(C)C + [H]", "bond_dissociation_enthalpy_ev": 4.078}
{"substituent": "trifluoromethyl", "molecule": "C[Si](C)(C)COC(=O)OCC(F)(F)F", "product": "C[Si](C)(C)[CH]OC(=O)OCC(F)(F)F + [H]", "bond_dissociation_enthalpy_ev": 4.104}
{"substituent": "H", "molecule": "COC(=O)OC[Si](C)(C)C", "product": "COC(=O)O[CH][Si](C)(C)C + [H]", "bond_dissociation_enthalpy_ev": 4.071}
{"substituent": "acetoxy", "molecule": "CC(=O)OCOC(=O)OC[Si](C)(C)C", "product": "CC(=O)OCOC(=O)O[CH][Si](C)(C)C + [H]", "bond_dissociation_enthalpy_ev": 4.086}
{"substituent": "acetyl", "molecule": "CC(=O)COC(=O)OC[Si](C)(C)C", "product": "CC(=O)COC(=O)O[CH][Si](C)(C)C + [H]", "bond_dissociation_enthalpy_ev": 4.114}
{"substituent": "mercapto", "molecule": "C[Si](C)(C)COC(=O)OCS", "product": "C[Si](C)(C)[CH]OC(=O)OCS + [H]", "bond_dissociation_enthalpy_ev": 4.091}
{"substituent": "methylsulfinyl", "molecule": "CS(=O)COC(=O)OC[Si](C)(C)C", "product": "CS(=O)COC(=O)O[CH][Si](C)(C)C + [H]", "bond_dissociation_enthalpy_ev": 4.148}

{"substituent": "methylsulfonyl", "molecule": "C#CCSCS(C)(=O)=O", "product": "C#CCS[CH]S(C)(=O)=O + [H]", "bond_dissociation_enthalpy_ev": 4.097}
{"substituent": "acetyl", "molecule": "C#CCSCC(C)=O", "product": "C#CCS[CH]C(C)=O + [H]", "bond_dissociation_enthalpy_ev": 3.733}
{"substituent": "acetoxy", "molecule": "C#CCSCOC(C)=O", "product": "C#CCS[CH]OC(C)=O + [H]", "bond_dissociation_enthalpy_ev": 4.111}
{"substituent": "mercapto", "molecule": "C#CCSCS", "product": "C#CCS[CH]S + [H]", "bond_dissociation_enthalpy_ev": 3.952}
{"substituent": "carboxy", "molecule": "C#CCSCC(=O)O", "product": "C#CCS[CH]C(=O)O + [H]", "bond_dissociation_enthalpy_ev": 3.781}
{"substituent": "methyl", "molecule": "C#CCSCC", "product": "C#CCS[CH]C + [H]", "bond_dissociation_enthalpy_ev": 4.066}
{"substituent": "hydroxymethyl", "molecule": "C#CCSCCO", "product": "C#CCS[CH]CO + [H]", "bond_dissociation_enthalpy_ev": 4.131}
{"substituent": "carbamoyl", "molecule": "C#CCSCC(N)=O", "product": "C#CCS[CH]C(N)=O + [H]", "bond_dissociation_enthalpy_ev": 3.902}
{"substituent": "vinyl", "molecule": "C#CCSCC=C", "product": "C#CCS[CH]C=C + [H]", "bond_dissociation_enthalpy_ev": 3.632}
{"substituent": "cyclopropyl", "molecule": "C#CCSCC1CC1", "product": "C#CCS[CH]C1CC1 + [H]", "bond_dissociation_enthalpy_ev": 4.083}
{"substituent": "tert-butyl", "molecule": "C#CCSCC(C)(C)C", "product": "C#CCS[CH]C(C)(C)C + [H]", "bond_dissociation_enthalpy_ev": 4.087}
{"substituent": "acetamido", "molecule": "C#CCSCNC(C)=O", "product": "C#CCS[CH]NC(C)=O + [H]", "bond_dissociation_enthalpy_ev": 3.924}